# Electron affinities of radicals, calculated (gas phase, 298.15 K, ±0.5 kcal/mol)

radical	anion	electron affinity (kcal/mol)
[O]CCc1ccno1	[O-]CCc1ccno1	54.8